Bonds broken and formed, calculated (gas phase, 298.15 K, bond dissociation enthalpies in kcal/mol, machine-learned potential, ±0.6 kcal/mol)

CCC1CN(C(F)(F)F)CCO1 + C -> CCC + FC(F)(F)N1CCOCC1; broken C-C in CCC1CN(C(F)(F)F)CCO1 89.3, C-H in C 104.7; formed C-C in CCC 89.0, C-H in FC(F)(F)N1CCOCC1 97.6; ΔH 194.0 - 186.6 = 7.4 kcal/mol